# Electron affinities of radicals (calculated, isolated molecules, 298.15 K, ±2 kJ/mol)

radical,anion,electron affinity (kJ/mol)
[CH2]C(=O)c1ccc(OC)o1,[CH2-]C(=O)c1ccc(OC)o1,188.2